## Computed conformers (isolated molecules, atoms numbered as in the SMILES, hydrogens last, machine-learned potential, ±0.4 kJ/mol)

### CC(=O)N[C@H]1CCC[C@@H](N(C)C)[C@@H]1C

conformer: shape | energy above the lowest (kJ/mol)
- 1: C1-C2-N4-C5 -177°; C2-N4-C5-C6 82°; C8-C9-N10-C11 -165°; N4 on C5 axial; N10 on C9 axial; C14 on C13 axial; hydrogen bond N4-H···N10 2.08 Å | 0.00
- 2: C1-C2-N4-C5 -178°; C2-N4-C5-C6 84°; C8-C9-N10-C11 -71°; N4 on C5 equatorial; N10 on C9 equatorial; C14 on C13 equatorial | 5.70
- 3: C1-C2-N4-C5 -178°; C2-N4-C5-C6 -66°; C8-C9-N10-C11 -71°; N4 on C5 equatorial; N10 on C9 equatorial; C14 on C13 equatorial | 9.77

### C1CS[C@]2(CCN3CCC[C@H]4NCC[C@@H]43)CC[C@@H]2C1

- 1: S3-C4-C5-C6 66°; C4-C5-C6-N7 -177°; C5-C6-N7-C8 -62°; C5 on C4 axial; C16 on C4 axial; C17 on C18 axial; C6 on N7 equatorial; N12 on C11 equatorial; C14 on C15 equatorial | 0.00
- 2: S3-C4-C5-C6 -56°; C4-C5-C6-N7 -59°; C5-C6-N7-C8 144°; C5 on C4 axial; C16 on C4 axial; C17 on C18 axial; C6 on N7 equatorial; N12 on C11 equatorial; C14 on C15 equatorial | 0.06
- 3: S3-C4-C5-C6 -64°; C4-C5-C6-N7 -175°; C5-C6-N7-C8 -65°; C5 on C4 axial; C16 on C4 axial; C17 on C18 axial; C6 on N7 equatorial; N12 on C11 equatorial; C14 on C15 equatorial | 0.67
- 4: S3-C4-C5-C6 173°; C4-C5-C6-N7 161°; C5-C6-N7-C8 67°; C5 on C4 axial; C16 on C4 axial; C17 on C18 axial; C6 on N7 equatorial; N12 on C11 equatorial; C14 on C15 equatorial | 3.59
- 5: S3-C4-C5-C6 172°; C4-C5-C6-N7 169°; C5-C6-N7-C8 -69°; C5 on C4 axial; C16 on C4 axial; C17 on C18 axial; C6 on N7 equatorial; N12 on C11 equatorial; C14 on C15 equatorial | 6.78

### CC(=O)C/C=C/C=N/Oc1ccccc1

- 1: C1-C2-C4-C5 -168°; C2-C4-C5-C6 133°; C5-C6-C7-N8 -179°; C7-N8-O9-C10 -179°; N8-O9-C10-C11 4° | 0.00
- 2: C1-C2-C4-C5 169°; C2-C4-C5-C6 -128°; C5-C6-C7-N8 180°; C7-N8-O9-C10 -178°; N8-O9-C10-C11 -1° | 0.04
- 3: C1-C2-C4-C5 -86°; C2-C4-C5-C6 113°; C5-C6-C7-N8 -180°; C7-N8-O9-C10 179°; N8-O9-C10-C11 -2° | 0.97
- 4: C1-C2-C4-C5 60°; C2-C4-C5-C6 109°; C5-C6-C7-N8 180°; C7-N8-O9-C10 -180°; N8-O9-C10-C11 -180° | 4.14

### CC(=O)C/C=C/C=N\Oc1ccccc1

- 1: C1-C2-C4-C5 -169°; C2-C4-C5-C6 134°; C5-C6-C7-N8 -178°; C7-N8-O9-C10 179°; N8-O9-C10-C11 -1° | 0.00
- 2: C1-C2-C4-C5 169°; C2-C4-C5-C6 -129°; C5-C6-C7-N8 -180°; C7-N8-O9-C10 179°; N8-O9-C10-C11 -1° | 0.02
- 3: C1-C2-C4-C5 -91°; C2-C4-C5-C6 116°; C5-C6-C7-N8 -179°; C7-N8-O9-C10 180°; N8-O9-C10-C11 -177° | 1.10
- 4: C1-C2-C4-C5 111°; C2-C4-C5-C6 -124°; C5-C6-C7-N8 179°; C7-N8-O9-C10 177°; N8-O9-C10-C11 -6° | 1.87
- 5: C1-C2-C4-C5 45°; C2-C4-C5-C6 111°; C5-C6-C7-N8 179°; C7-N8-O9-C10 179°; N8-O9-C10-C11 -5° | 4.09

### CC(C)[C@H]1COCC[C@]2(N)[C@H]([C@H](O)c3cccnn3)CCNC[C@H]12

- 1: C1-C2-C4-C5 -51°; C8-C9-N10-H39 -27°; C9-C11-C12-O13 72°; C11-C12-O13-H43 -45°; C11-C12-C14-C15 119°; hydrogen bond O13-H···N10 1.88 Å | 0.00
- 2: C1-C2-C4-C5 64°; C8-C9-N10-H39 -67°; C9-C11-C12-O13 -82°; C11-C12-O13-H43 -116°; C11-C12-C14-C15 -66°; hydrogen bond O13-H···N19 1.94 Å | 2.70
- 3: C1-C2-C4-C5 -50°; C8-C9-N10-H39 -40°; C9-C11-C12-O13 -65°; C11-C12-O13-H43 -53°; C11-C12-C14-C15 144° | 9.82
- 4: C1-C2-C4-C5 60°; C8-C9-N10-H39 73°; C9-C11-C12-O13 73°; C11-C12-O13-H43 -40°; C11-C12-C14-C15 -94°; hydrogen bond N10-H···O6 2.21 Å; hydrogen bond N10-H···N19 2.10 Å; hydrogen bond O13-H···N10 1.94 Å | 16.76
- 5: C1-C2-C4-C5 64°; C8-C9-N10-H39 -167°; C9-C11-C12-O13 -171°; C11-C12-O13-H43 -72°; C11-C12-C14-C15 -130° | 17.01

### CC(C)[C@H]1COCC[C@]2(N)[C@H]([C@@H](O)c3cccnn3)CCNC[C@H]12

- 1: C1-C2-C4-C5 -50°; C8-C9-N10-H39 -180°; C9-C11-C12-O13 -44°; C11-C12-O13-H43 62°; C11-C12-C14-C15 -174°; hydrogen bond N10-H···N19 2.28 Å; hydrogen bond O13-H···N10 1.97 Å | 0.00
- 2: C1-C2-C4-C5 72°; C8-C9-N10-H39 61°; C9-C11-C12-O13 -55°; C11-C12-O13-H43 147°; C11-C12-C14-C15 47°; hydrogen bond N10-H···O6 2.19 Å; hydrogen bond O13-H···N19 1.95 Å | 5.56
- 3: C1-C2-C4-C5 -69°; C8-C9-N10-H39 -177°; C9-C11-C12-O13 165°; C11-C12-O13-H43 103°; C11-C12-C14-C15 88°; hydrogen bond N10-H···O6 2.15 Å; hydrogen bond O13-H···N19 2.02 Å | 13.80
- 4: C1-C2-C4-C5 172°; C8-C9-N10-H39 166°; C9-C11-C12-O13 -48°; C11-C12-O13-H43 64°; C11-C12-C14-C15 -164°; hydrogen bond N10-H···O6 2.01 Å; hydrogen bond O13-H···N10 1.97 Å | 17.91
- 5: C1-C2-C4-C5 166°; C8-C9-N10-H39 67°; C9-C11-C12-O13 77°; C11-C12-O13-H43 -49°; C11-C12-C14-C15 -87°; hydrogen bond N10-H···O6 2.14 Å; hydrogen bond O13-H···N10 1.89 Å | 20.95